**Bond strengths, calculated (isolated molecules, 298.15 K, ±2 kJ/mol)**

OCCn1cc2ccccc2n1:

bond: radicals formed | bond dissociation enthalpy (kJ/mol)
C-O: hydroxyl radical, [OH] + [CH2]Cn1cc2ccccc2n1 | 410
C-C: [CH2]O + [CH2]n1cc2ccccc2n1 | 350
C-N: [CH2]CO + C1=c2ccccc2=N[N]1 | 359
O-H: [O]CCn1cc2ccccc2n1 + hydrogen atom, [H] | 452
C-H: O[CH]Cn1cc2ccccc2n1 + hydrogen atom, [H] | 394
C-H: OC[CH]n1cc2ccccc2n1 + hydrogen atom, [H] | 391
C-H: OCCn1[c]c2ccccc2n1 + hydrogen atom, [H] | 502
C-H: OCCn1cc2[c]cccc2n1 + hydrogen atom, [H] | 473
C-H: OCCn1cc2c[c]ccc2n1 + hydrogen atom, [H] | 473
C-H: OCCn1cc2cc[c]cc2n1 + hydrogen atom, [H] | 472
C-H: OCCn1cc2ccc[c]c2n1 + hydrogen atom, [H] | 478

C#CCC1CCN1:

C-C: [C]#C + [CH2]C1CCN1 | 524
C-C: C#C[CH2] + [CH]1CCN1 | 322
C-H: [C]#CCC1CCN1 + hydrogen atom, [H] | 557
C-H: C#C[CH]C1CCN1 + hydrogen atom, [H] | 373
C-H: C#CC[C]1CCN1 + hydrogen atom, [H] | 394
C-H: C#CCC1[CH]CN1 + hydrogen atom, [H] | 426
C-H: C#CCC1C[CH]N1 + hydrogen atom, [H] | 394
N-H: C#CCC1CC[N]1 + hydrogen atom, [H] | 397